# Isomers (calculated, isolated molecules, 298.15 K)

## C11H11FO3S (±1.1 kJ/mol)

isomer,ΔH relative to the lowest isomer listed (kJ/mol)
C[S@](=O)[C@H](O)/C=C\C(=O)c1ccc(F)cc1,8.0
C[S@](=O)[C@@H](O)/C=C/C(=O)c1ccc(F)cc1,7.3
C[S@](=O)[C@H](O)/C=C/C(=O)c1ccc(F)cc1,2.2
C[S@](=O)[C@@H](O)/C=C\C(=O)c1ccc(F)cc1,0.0

## C8H7Cl3 (±2 kJ/mol)

isomer,ΔH relative to the lowest isomer listed (kJ/mol)
Clc1ccc(CC(Cl)Cl)cc1,5.5
ClC[C@H](Cl)c1ccc(Cl)cc1,0.0

## C6H11NO2 (±0.8 kJ/mol)

isomer,ΔH relative to the lowest isomer listed (kJ/mol)
COC/C=C/NC(C)=O,8.1
COC/C=C\NC(C)=O,0.0